# Calculated conformers of C=C[C@H](S/C=C/CCO)c1ccccc1 (isolated molecules, atoms numbered as in the SMILES, hydrogens last, ±0.4 kJ/mol)

conformer: shape | relative energy (kJ/mol)
- 1: C1-C2-C3-S4 -6°; C2-C3-S4-C5 -73°; C3-S4-C5-C6 -132°; C5-C6-C7-C8 -110°; C6-C7-C8-O9 66° | 0.0
- 2: C1-C2-C3-S4 -111°; C2-C3-S4-C5 -178°; C3-S4-C5-C6 -12°; C5-C6-C7-C8 -107°; C6-C7-C8-O9 -60° | 2.6
- 3: C1-C2-C3-S4 -118°; C2-C3-S4-C5 -73°; C3-S4-C5-C6 -118°; C5-C6-C7-C8 -108°; C6-C7-C8-O9 67° | 3.5
- 4: C1-C2-C3-S4 -109°; C2-C3-S4-C5 -165°; C3-S4-C5-C6 -116°; C5-C6-C7-C8 -12°; C6-C7-C8-O9 -67° | 7.6
- 5: C1-C2-C3-S4 129°; C2-C3-S4-C5 180°; C3-S4-C5-C6 -97°; C5-C6-C7-C8 -112°; C6-C7-C8-O9 55° | 12.4